Bonds broken and formed, computed (isolated molecules, 298.15 K, bond dissociation enthalpies in kJ/mol, ±2 kJ/mol):

CC(CCCO)C(N)=O + CCl (chloromethane) -> CC(N)=O (acetamide) + CC(Cl)CCCO: ΔH -6 kJ/mol
  broken: C-C in CC(CCCO)C(N)=O 371, C-Cl in CCl (chloromethane) 350
  formed: C-C in CC(N)=O (acetamide) 367, C-Cl in CC(Cl)CCCO 360

CS(=O)(=O)OC[N+](=O)[O-] + OO (hydrogen peroxide) -> CO (methanol) + O=[N+]([O-])COS(=O)(=O)O: ΔH -238 kJ/mol
  broken: C-S in CS(=O)(=O)OC[N+](=O)[O-] 335, O-O in OO (hydrogen peroxide) 210
  formed: C-O in CO (methanol) 384, S-O in O=[N+]([O-])COS(=O)(=O)O 399